# Electron affinities of radicals, computed (isolated molecules, 298.15 K, ±0.6 kcal/mol)

{"radical": "[CH2]C(=O)CC(Cc1ccc(N)cc1)N=O", "anion": "[CH2-]C(=O)CC(Cc1ccc(N)cc1)N=O", "electron_affinity_kcal_per_mol": 52.7}
{"radical": "CC(=O)[CH]C(Cc1ccc(N)cc1)N=O", "anion": "CC(=O)[CH-]C(Cc1ccc(N)cc1)N=O", "electron_affinity_kcal_per_mol": 51.9}
{"radical": "CC(=O)CC(Cc1ccc([NH])cc1)N=O", "anion": "CC(=O)CC(Cc1ccc([NH-])cc1)N=O", "electron_affinity_kcal_per_mol": 47.1}
{"radical": "[CH2]C(=O)CCC(N=O)c1ccc(N)cc1", "anion": "[CH2-]C(=O)CCC(N=O)c1ccc(N)cc1", "electron_affinity_kcal_per_mol": 51.0}
{"radical": "CC(=O)[CH]CC(N=O)c1ccc(N)cc1", "anion": "CC(=O)[CH-]CC(N=O)c1ccc(N)cc1", "electron_affinity_kcal_per_mol": 50.1}
{"radical": "CC(=O)CCC(N=O)c1ccc([NH])cc1", "anion": "CC(=O)CCC(N=O)c1ccc([NH-])cc1", "electron_affinity_kcal_per_mol": 49.3}
{"radical": "[CH2]C(=O)CCCN=O", "anion": "[CH2-]C(=O)CCCN=O", "electron_affinity_kcal_per_mol": 50.0}
{"radical": "CC(=O)[CH]CCN=O", "anion": "CC(=O)[CH-]CCN=O", "electron_affinity_kcal_per_mol": 48.7}
{"radical": "[CH2]C(=O)NCC(N=O)c1ccc(C(F)(F)F)cc1", "anion": "[CH2-]C(=O)NCC(N=O)c1ccc(C(F)(F)F)cc1", "electron_affinity_kcal_per_mol": 49.2}
{"radical": "CC(=O)[N]CC(N=O)c1ccc(C(F)(F)F)cc1", "anion": "CC(=O)[N-]CC(N=O)c1ccc(C(F)(F)F)cc1", "electron_affinity_kcal_per_mol": 78.1}
{"radical": "[CH2]C(=O)OC(C)N=O", "anion": "[CH2-]C(=O)OC(C)N=O", "electron_affinity_kcal_per_mol": 47.5}
{"radical": "[CH2]C(=O)OC(CCCl)N=O", "anion": "[CH2-]C(=O)OC(CCCl)N=O", "electron_affinity_kcal_per_mol": 52.5}
{"radical": "[CH2]C(=O)OC(C[N+](=O)[O-])N=O", "anion": "[CH2-]C(=O)OC(C[N+](=O)[O-])N=O", "electron_affinity_kcal_per_mol": 59.5}
{"radical": "[CH2]C(=O)OCC(N)N=O", "anion": "[CH2-]C(=O)OCC(N)N=O", "electron_affinity_kcal_per_mol": 52.2}
{"radical": "[CH2]C(=O)OCCN=O", "anion": "[CH2-]C(=O)OCCN=O", "electron_affinity_kcal_per_mol": 47.2}
{"radical": "C[C](C#N)N=O", "anion": "C[C-](C#N)N=O", "electron_affinity_kcal_per_mol": 58.6}